Calculated weakest bonds (isolated molecules, 298.15 K, ±0.02 eV)

{"molecule": "N#CCCOO", "weakest_bond": "O-O", "bond_dissociation_enthalpy_ev": 1.935}
{"molecule": "COOc1ncccc1[N+](=O)[O-]", "weakest_bond": "O-O", "bond_dissociation_enthalpy_ev": 1.034}
{"molecule": "COOCCCN", "weakest_bond": "O-O", "bond_dissociation_enthalpy_ev": 1.634}
{"molecule": "COOCc1ccc(C(F)(F)F)cc1", "weakest_bond": "O-O", "bond_dissociation_enthalpy_ev": 1.691}
{"molecule": "Nc1ccc(CCOO)cc1", "weakest_bond": "O-O", "bond_dissociation_enthalpy_ev": 1.908}
{"molecule": "CC(CCF)C(=O)OO", "weakest_bond": "O-O", "bond_dissociation_enthalpy_ev": 2.012}